Electron affinities of radicals, calculated (gas phase, 298.15 K, ±0.5 kcal/mol):

{"radical": "C#CC1=CC=C(c2ccccc2)[N]1", "anion": "C#Cc1ccc(-c2ccccc2)[n-]1", "electron_affinity_kcal_per_mol": 58.9}
{"radical": "C1=NC=C(C2CCC2)[N]1", "anion": "c1ncc(C2CCC2)[n-]1", "electron_affinity_kcal_per_mol": 59.0}
{"radical": "C1=NC=C(c2cccs2)[N]1", "anion": "c1csc(-c2cnc[n-]2)c1", "electron_affinity_kcal_per_mol": 61.4}
{"radical": "C1=NC=C(C2CO2)[N]1", "anion": "c1ncc(C2CO2)[n-]1", "electron_affinity_kcal_per_mol": 64.0}
{"radical": "[C]#Cc1ccc(-c2ccccc2)[nH]1", "anion": "[C-]#Cc1ccc(-c2ccccc2)[nH]1", "electron_affinity_kcal_per_mol": 66.0}